A distorted molecule, calculated positions (Å) and forces (eV/Å, ±0.009). Atoms in the order of the SMILES, hydrogens last

Clc1ccc([C@@H](Cl)CCc2ccco2)cc1

Energy above the relaxed shape: 0.658 eV

atom,x (Å),y (Å),z (Å),Fx (eV/Å),Fy (eV/Å),Fz (eV/Å)
Cl1,0.012,0.173,5.247,0.003,-0.005,0.017
C2,-0.141,0.543,3.563,-0.003,-0.011,-0.012
C3,-0.981,-0.222,2.769,-0.010,0.039,0.031
C4,-1.093,0.085,1.416,0.022,-0.015,0.036
C5,-0.379,1.140,0.860,0.229,-0.607,0.300
C6,-0.479,1.417,-0.612,1.796,-4.823,0.610
Cl7,-1.062,2.872,-0.856,-2.683,6.688,-1.081
C8,0.847,1.300,-1.351,0.328,-0.744,0.033
C9,1.465,-0.094,-1.217,0.081,0.013,-0.095
C10,0.555,-1.177,-1.676,0.037,0.023,0.056
C11,0.032,-2.274,-1.073,0.009,0.006,-0.019
C12,-0.809,-2.912,-2.044,0.014,0.020,0.014
C13,-0.734,-2.148,-3.159,-0.014,0.017,-0.030
O14,0.092,-1.083,-2.956,-0.013,-0.013,-0.023
C15,0.455,1.900,1.681,-0.035,-0.002,-0.031
C16,0.579,1.607,3.031,-0.024,0.014,0.003
H17,-1.537,-1.040,3.203,-0.004,-0.004,0.005
H18,-1.743,-0.510,0.788,0.020,-0.008,-0.007
H19,-1.210,0.743,-1.056,0.278,-0.576,0.117
H20,1.542,2.046,-0.964,-0.030,0.035,0.032
H21,0.675,1.529,-2.403,-0.038,0.009,0.014
H22,1.724,-0.298,-0.178,-0.005,0.010,0.004
H23,2.390,-0.121,-1.796,0.020,-0.039,0.010
H24,0.224,-2.586,-0.061,-0.003,-0.002,-0.005
H25,-1.386,-3.810,-1.927,-0.009,-0.019,0.001
H26,-1.181,-2.216,-4.133,0.009,-0.001,0.012
H27,0.998,2.739,1.267,0.017,-0.005,0.009
H28,1.220,2.195,3.671,0.006,-0.002,-0.002